# Calculated reaction enthalpies from bond strengths (isolated molecules, 298.15 K, bond dissociation enthalpies in kcal/mol, ±0.5 kcal/mol)

CN(C)CCN=[N+]=[N-] + CCl (chloromethane) -> C (methane) + CN(C)C(Cl)CN=[N+]=[N-]; broken H-C in CN(C)CCN=[N+]=[N-] 90.5, C-Cl in CCl (chloromethane) 83.6; formed H-C in C (methane) 104.7, C-Cl in CN(C)C(Cl)CN=[N+]=[N-] 81.0; ΔH 174.1 - 185.7 = -11.6 kcal/mol